Calculated effects of one substituent (isolated molecules, 298.15 K, ±2 kJ/mol)

Bond dissociation enthalpy:

{"substituent": "vinyl", "molecule": "C=CCC(=O)N(C)CS", "product": "[CH2]C=C + CN([C]=O)CS", "bond_dissociation_enthalpy_kj_per_mol": 301}
{"substituent": "ethynyl", "molecule": "C#CCC(=O)N(C)CS", "product": "C#C[CH2] + CN([C]=O)CS", "bond_dissociation_enthalpy_kj_per_mol": 310}
{"substituent": "phenyl", "molecule": "CN(CS)C(=O)Cc1ccccc1", "product": "CN([C]=O)CS + [CH2]c1ccccc1", "bond_dissociation_enthalpy_kj_per_mol": 313}
{"substituent": "cyano", "molecule": "CN(CS)C(=O)CC#N", "product": "CN([C]=O)CS + [CH2]C#N", "bond_dissociation_enthalpy_kj_per_mol": 324}
{"substituent": "dimethylamino", "molecule": "CN(C)CC(=O)N(C)CS", "product": "[CH2]N(C)C + CN([C]=O)CS", "bond_dissociation_enthalpy_kj_per_mol": 328}
{"substituent": "formyl", "molecule": "CN(CS)C(=O)CC=O", "product": "CN([C]=O)CS + [CH2]C=O", "bond_dissociation_enthalpy_kj_per_mol": 328}
{"substituent": "methylthio", "molecule": "CSCC(=O)N(C)CS", "product": "[CH2]SC + CN([C]=O)CS", "bond_dissociation_enthalpy_kj_per_mol": 332}
{"substituent": "mercapto", "molecule": "CN(CS)C(=O)CS", "product": "CN([C]=O)CS + [CH2]S", "bond_dissociation_enthalpy_kj_per_mol": 333}
{"substituent": "amino", "molecule": "CN(CS)C(=O)CN", "product": "CN([C]=O)CS + [CH2]N", "bond_dissociation_enthalpy_kj_per_mol": 335}
{"substituent": "acetyl", "molecule": "CC(=O)CC(=O)N(C)CS", "product": "[CH2]C(C)=O + CN([C]=O)CS", "bond_dissociation_enthalpy_kj_per_mol": 339}
{"substituent": "methoxycarbonyl", "molecule": "COC(=O)CC(=O)N(C)CS", "product": "[CH2]C(=O)OC + CN([C]=O)CS", "bond_dissociation_enthalpy_kj_per_mol": 340}
{"substituent": "methoxy", "molecule": "COCC(=O)N(C)CS", "product": "[CH2]OC + CN([C]=O)CS", "bond_dissociation_enthalpy_kj_per_mol": 342}
{"substituent": "acetamido", "molecule": "CC(=O)NCC(=O)N(C)CS", "product": "[CH2]NC(C)=O + CN([C]=O)CS", "bond_dissociation_enthalpy_kj_per_mol": 344}
{"substituent": "chloro", "molecule": "CN(CS)C(=O)CCl", "product": "CN([C]=O)CS + [CH2]Cl", "bond_dissociation_enthalpy_kj_per_mol": 344}
{"substituent": "nitro", "molecule": "CN(CS)C(=O)C[N+](=O)[O-]", "product": "CN([C]=O)CS + [CH2][N+](=O)[O-]", "bond_dissociation_enthalpy_kj_per_mol": 345}
{"substituent": "carboxy", "molecule": "CN(CS)C(=O)CC(=O)O", "product": "CN([C]=O)CS + [CH2]C(=O)O", "bond_dissociation_enthalpy_kj_per_mol": 346}
{"substituent": "cyclopropyl", "molecule": "CN(CS)C(=O)CC1CC1", "product": "CN([C]=O)CS + [CH2]C1CC1", "bond_dissociation_enthalpy_kj_per_mol": 349}
{"substituent": "bromo", "molecule": "CN(CS)C(=O)CBr", "product": "CN([C]=O)CS + [CH2]Br", "bond_dissociation_enthalpy_kj_per_mol": 351}
{"substituent": "acetoxy", "molecule": "CC(=O)OCC(=O)N(C)CS", "product": "[CH2]OC(C)=O + CN([C]=O)CS", "bond_dissociation_enthalpy_kj_per_mol": 352}
{"substituent": "fluoro", "molecule": "CN(CS)C(=O)CF", "product": "CN([C]=O)CS + [CH2]F", "bond_dissociation_enthalpy_kj_per_mol": 355}
{"substituent": "carbamoyl", "molecule": "CN(CS)C(=O)CC(N)=O", "product": "CN([C]=O)CS + [CH2]C(N)=O", "bond_dissociation_enthalpy_kj_per_mol": 355}
{"substituent": "hydroxy", "molecule": "CN(CS)C(=O)CO", "product": "CN([C]=O)CS + [CH2]O", "bond_dissociation_enthalpy_kj_per_mol": 358}
{"substituent": "trifluoromethyl", "molecule": "CN(CS)C(=O)CC(F)(F)F", "product": "CN([C]=O)CS + [CH2]C(F)(F)F", "bond_dissociation_enthalpy_kj_per_mol": 359}
{"substituent": "tert-butyl", "molecule": "CN(CS)C(=O)CC(C)(C)C", "product": "CN([C]=O)CS + [CH2]C(C)(C)C", "bond_dissociation_enthalpy_kj_per_mol": 361}
{"substituent": "methyl", "molecule": "CCC(=O)N(C)CS", "product": "[CH2]C + CN([C]=O)CS", "bond_dissociation_enthalpy_kj_per_mol": 362}
{"substituent": "ethyl", "molecule": "CCCC(=O)N(C)CS", "product": "[CH2]CC + CN([C]=O)CS", "bond_dissociation_enthalpy_kj_per_mol": 363}
{"substituent": "isopropyl", "molecule": "CC(C)CC(=O)N(C)CS", "product": "[CH2]C(C)C + CN([C]=O)CS", "bond_dissociation_enthalpy_kj_per_mol": 365}
{"substituent": "H", "molecule": "CC(=O)N(C)CS", "product": "[CH3] + CN([C]=O)CS", "bond_dissociation_enthalpy_kj_per_mol": 366}
{"substituent": "benzyl", "molecule": "CN(CS)C(=O)CCc1ccccc1", "product": "CN([C]=O)CS + [CH2]Cc1ccccc1", "bond_dissociation_enthalpy_kj_per_mol": 368}
{"substituent": "cyanomethyl", "molecule": "CN(CS)C(=O)CCC#N", "product": "CN([C]=O)CS + [CH2]CC#N", "bond_dissociation_enthalpy_kj_per_mol": 369}
{"substituent": "aminomethyl", "molecule": "CN(CS)C(=O)CCN", "product": "CN([C]=O)CS + [CH2]CN", "bond_dissociation_enthalpy_kj_per_mol": 371}
{"substituent": "methylsulfonyl", "molecule": "CN(CS)C(=O)CS(C)(=O)=O", "product": "CN([C]=O)CS + [CH2]S(C)(=O)=O", "bond_dissociation_enthalpy_kj_per_mol": 373}
{"substituent": "hydroxymethyl", "molecule": "CN(CS)C(=O)CCO", "product": "CN([C]=O)CS + [CH2]CO", "bond_dissociation_enthalpy_kj_per_mol": 377}

Proton affinity:

{"substituent": "cyano", "molecule": "CS(=O)(=O)c1cnc(C#N)cn1", "product": "CS(=O)(=O)c1c[nH+]c(C#N)cn1", "proton_affinity_kj_per_mol": 800}
{"substituent": "nitro", "molecule": "CS(=O)(=O)c1cnc([N+](=O)[O-])cn1", "product": "CS(=O)(=O)c1c[nH+]c([N+](=O)[O-])cn1", "proton_affinity_kj_per_mol": 801}
{"substituent": "fluoro", "molecule": "CS(=O)(=O)c1cnc(F)cn1", "product": "CS(=O)(=O)c1c[nH+]c(F)cn1", "proton_affinity_kj_per_mol": 805}
{"substituent": "trifluoromethyl", "molecule": "CS(=O)(=O)c1cnc(C(F)(F)F)cn1", "product": "CS(=O)(=O)c1c[nH+]c(C(F)(F)F)cn1", "proton_affinity_kj_per_mol": 811}
{"substituent": "chloro", "molecule": "CS(=O)(=O)c1cnc(Cl)cn1", "product": "CS(=O)(=O)c1c[nH+]c(Cl)cn1", "proton_affinity_kj_per_mol": 828}
{"substituent": "bromo", "molecule": "CS(=O)(=O)c1cnc(Br)cn1", "product": "CS(=O)(=O)c1c[nH+]c(Br)cn1", "proton_affinity_kj_per_mol": 833}
{"substituent": "formyl", "molecule": "CS(=O)(=O)c1cnc(C=O)cn1", "product": "CS(=O)(=O)c1c[nH+]c(C=O)cn1", "proton_affinity_kj_per_mol": 839}
{"substituent": "hydroxy", "molecule": "CS(=O)(=O)c1cnc(O)cn1", "product": "CS(=O)(=O)c1c[nH+]c(O)cn1", "proton_affinity_kj_per_mol": 841}
{"substituent": "carboxy", "molecule": "CS(=O)(=O)c1cnc(C(=O)O)cn1", "product": "CS(=O)(=O)c1c[nH+]c(C(=O)O)cn1", "proton_affinity_kj_per_mol": 846}
{"substituent": "mercapto", "molecule": "CS(=O)(=O)c1cnc(S)cn1", "product": "CS(=O)(=O)c1c[nH+]c(S)cn1", "proton_affinity_kj_per_mol": 848}
{"substituent": "H", "molecule": "CS(=O)(=O)c1cnccn1", "product": "CS(=O)(=O)c1c[nH+]ccn1", "proton_affinity_kj_per_mol": 850}
{"substituent": "carbamoyl", "molecule": "CS(=O)(=O)c1cnc(C(N)=O)cn1", "product": "CS(=O)(=O)c1c[nH+]c(C(N)=O)cn1", "proton_affinity_kj_per_mol": 850}
{"substituent": "methoxy", "molecule": "COc1cnc(S(C)(=O)=O)cn1", "product": "COc1cnc(S(C)(=O)=O)c[nH+]1", "proton_affinity_kj_per_mol": 856}
{"substituent": "acetyl", "molecule": "CC(=O)c1cnc(S(C)(=O)=O)cn1", "product": "CC(=O)c1cnc(S(C)(=O)=O)c[nH+]1", "proton_affinity_kj_per_mol": 858}
{"substituent": "ethynyl", "molecule": "C#Cc1cnc(S(C)(=O)=O)cn1", "product": "C#Cc1cnc(S(C)(=O)=O)c[nH+]1", "proton_affinity_kj_per_mol": 858}
{"substituent": "methylthio", "molecule": "CSc1cnc(S(C)(=O)=O)cn1", "product": "CSc1cnc(S(C)(=O)=O)c[nH+]1", "proton_affinity_kj_per_mol": 864}
{"substituent": "vinyl", "molecule": "C=Cc1cnc(S(C)(=O)=O)cn1", "product": "C=Cc1cnc(S(C)(=O)=O)c[nH+]1", "proton_affinity_kj_per_mol": 868}
{"substituent": "methyl", "molecule": "Cc1cnc(S(C)(=O)=O)cn1", "product": "Cc1cnc(S(C)(=O)=O)c[nH+]1", "proton_affinity_kj_per_mol": 868}
{"substituent": "acetoxy", "molecule": "CC(=O)Oc1cnc(S(C)(=O)=O)cn1", "product": "CC(=O)Oc1cnc(S(C)(=O)=O)c[nH+]1", "proton_affinity_kj_per_mol": 870}
{"substituent": "methoxycarbonyl", "molecule": "COC(=O)c1cnc(S(C)(=O)=O)cn1", "product": "COC(=O)c1cnc(S(C)(=O)=O)c[nH+]1", "proton_affinity_kj_per_mol": 870}
{"substituent": "amino", "molecule": "CS(=O)(=O)c1cnc(N)cn1", "product": "CS(=O)(=O)c1c[nH+]c(N)cn1", "proton_affinity_kj_per_mol": 873}
{"substituent": "ethyl", "molecule": "CCc1cnc(S(C)(=O)=O)cn1", "product": "CCc1cnc(S(C)(=O)=O)c[nH+]1", "proton_affinity_kj_per_mol": 874}
{"substituent": "cyclopropyl", "molecule": "CS(=O)(=O)c1cnc(C2CC2)cn1", "product": "CS(=O)(=O)c1c[nH+]c(C2CC2)cn1", "proton_affinity_kj_per_mol": 877}
{"substituent": "isopropyl", "molecule": "CC(C)c1cnc(S(C)(=O)=O)cn1", "product": "CC(C)c1cnc(S(C)(=O)=O)c[nH+]1", "proton_affinity_kj_per_mol": 880}
{"substituent": "hydroxymethyl", "molecule": "CS(=O)(=O)c1cnc(CO)cn1", "product": "CS(=O)(=O)c1c[nH+]c(CO)cn1", "proton_affinity_kj_per_mol": 882}
{"substituent": "phenyl", "molecule": "CS(=O)(=O)c1cnc(-c2ccccc2)cn1", "product": "CS(=O)(=O)c1c[nH+]c(-c2ccccc2)cn1", "proton_affinity_kj_per_mol": 886}
{"substituent": "tert-butyl", "molecule": "CC(C)(C)c1cnc(S(C)(=O)=O)cn1", "product": "CC(C)(C)c1cnc(S(C)(=O)=O)c[nH+]1", "proton_affinity_kj_per_mol": 887}
{"substituent": "acetamido", "molecule": "CC(=O)Nc1cnc(S(C)(=O)=O)cn1", "product": "CC(=O)Nc1cnc(S(C)(=O)=O)c[nH+]1", "proton_affinity_kj_per_mol": 891}
{"substituent": "benzyl", "molecule": "CS(=O)(=O)c1cnc(Cc2ccccc2)cn1", "product": "CS(=O)(=O)c1c[nH+]c(Cc2ccccc2)cn1", "proton_affinity_kj_per_mol": 898}
{"substituent": "dimethylamino", "molecule": "CN(C)c1cnc(S(C)(=O)=O)cn1", "product": "CN(C)c1cnc(S(C)(=O)=O)c[nH+]1", "proton_affinity_kj_per_mol": 904}
{"substituent": "aminomethyl", "molecule": "CS(=O)(=O)c1cnc(CN)cn1", "product": "CS(=O)(=O)c1c[nH+]c(CN)cn1", "proton_affinity_kj_per_mol": 906}